Tautomeric equilibria (calculated, gas phase, 298.15 K, ±1.4 to 3 kJ/mol)

tautomer A                      tautomer B                     ΔH (A to B) (kJ/mol)  ΔG (A to B) (kJ/mol)
SC1=NC(=Cc2ccccc2)OC1           Sc1coc(Cc2ccccc2)n1            -38.2                 -40.2
SC1=COC(=Cc2ccccc2)N1           Sc1coc(Cc2ccccc2)n1            -79.8                 -81.4
S=C1COC(Cc2ccccc2)=N1           Sc1coc(Cc2ccccc2)n1            -11.6                 -14.1
S=C1COC(=Cc2ccccc2)N1           Sc1coc(Cc2ccccc2)n1            -16.5                 -19.1
S=c1[nH]c(-c2ccccc2)co1         Sc1nc(-c2ccccc2)co1            5.4                   3.9
S=c1[nH]c(Br)co1                Sc1nc(Br)co1                   0.5                   -0.9
S=c1[nH]c(Cc2ccccc2)co1         Sc1nc(Cc2ccccc2)co1            12.3                  10.4
C(=C1NC(c2ccccc2)=CO1)c1ccccc1  c1ccc(Cc2nc(-c3ccccc3)co2)cc1  -82.7                 -82.9
C(=C1NC(C2CC2)=CO1)c1ccccc1     c1ccc(Cc2nc(C3CC3)co2)cc1      -85.5                 -85.3